## Bond dissociation enthalpies (calculated, isolated molecules, 298.15 K, ±0.4 kcal/mol)

### OCC(O)C[SiH3]

bond: radicals formed, bond dissociation enthalpy (kcal/mol)
- C-O: [OH] + [CH2]C(O)C[SiH3], 96.3
- C-C: [CH2]O + O[CH]C[SiH3], 84.5
- C-O: OC[CH]C[SiH3] + [OH], 95.5
- C-C: O[CH]CO + [CH2][SiH3], 83.8
- C-Si: [CH2]C(O)CO + [SiH3], 86.5
- O-H: [O]CC(O)C[SiH3] + [H], 105.5
- C-H: O[CH]C(O)C[SiH3] + [H], 95.7
- C-H: OC[C](O)C[SiH3] + [H], 92.9
- O-H: [O]C(CO)C[SiH3] + [H], 106.4
- C-H: OCC(O)[CH][SiH3] + [H], 98.7
- Si-H: OCC(O)C[SiH2] + [H], 92.9

### OCC(O)O

- C-O: [OH] + [CH2]C(O)O, 97.6
- C-C: [CH2]O + O[CH]O, 90.5
- C-O: O[CH]CO + [OH], 100.2
- O-H: [O]CC(O)O + [H], 107.6
- C-H: O[CH]C(O)O + [H], 96.1
- C-H: OC[C](O)O + [H], 97.6
- O-H: [O]C(O)CO + [H], 106.9

### OCC(O)S

- C-O: [OH] + [CH2]C(O)S, 95.6
- C-C: [CH2]O + O[CH]S, 83.2
- C-O: OC[CH]S + [OH], 91.7
- C-S: O[CH]CO + [SH], 72.5
- O-H: [O]CC(O)S + [H], 107.4
- C-H: O[CH]C(O)S + [H], 94.4
- C-H: OC[C](O)S + [H], 94.0
- O-H: [O]C(S)CO + [H], 103.9
- S-H: OCC(O)[S] + [H], 88.6

### OCCC(F)F

- C-O: [OH] + [CH2]CC(F)F, 94.6
- C-C: [CH2]O + [CH2]C(F)F, 89.5
- C-C: [CH2]CO + F[CH]F, 96.6
- C-F: OCC[CH]F + [F], 121.9
- O-H: [O]CCC(F)F + [H], 105.7
- C-H: O[CH]CC(F)F + [H], 94.6
- C-H: OC[CH]C(F)F + [H], 102.9
- C-H: OCC[C](F)F + [H], 101.9

### OCCC(O)O

- C-O: [OH] + [CH2]CC(O)O, 95.9
- C-C: [CH2]O + [CH2]C(O)O, 90.0
- C-C: [CH2]CO + O[CH]O, 93.6
- C-O: O[CH]CCO + [OH], 99.2
- O-H: [O]CCC(O)O + [H], 105.5
- C-H: O[CH]CC(O)O + [H], 92.9
- C-H: OC[CH]C(O)O + [H], 102.4
- C-H: OCC[C](O)O + [H], 94.5
- O-H: [O]C(O)CCO + [H], 106.9

### OCCC1CO1

- C-O: [OH] + [CH2]CC1CO1, 95.5
- C-C: [CH2]O + [CH2]C1CO1, 85.6
- C-C: [CH2]CO + [CH]1CO1, 97.5
- O-H: [O]CCC1CO1 + [H], 106.0
- C-H: O[CH]CC1CO1 + [H], 92.9
- C-H: OC[CH]C1CO1 + [H], 98.9
- C-H: OCC[C]1CO1 + [H], 102.4
- C-H: OCCC1[CH]O1 + [H], 104.1

### C=C(C)C(F)Cl

- C-C: C=[C]C(F)Cl + [CH3], 102.7
- C-C: C=[C]C + F[CH]Cl, 99.9
- C-F: C=C(C)[CH]Cl + [F], 98.9
- C-Cl: C=C(C)[CH]F + [Cl], 71.9
- C-H: [CH]=C(C)C(F)Cl + [H], 112.6
- C-H: [CH2]C(=C)C(F)Cl + [H], 90.2
- C-H: C=C(C)[C](F)Cl + [H], 87.9

### CC#CC(F)Cl

- C-C: [CH3] + [C]#CC(F)Cl, 128.1
- C-C: [C]#CC + F[CH]Cl, 120.0
- C-F: CC#C[CH]Cl + [F], 97.7
- C-Cl: CC#C[CH]F + [Cl], 71.7
- C-H: [CH2]C#CC(F)Cl + [H], 91.7
- C-H: CC#C[C](F)Cl + [H], 89.3